Calculated conformers (gas phase, atoms numbered as in the SMILES, hydrogens last, from a machine-learned potential, ±0.004 eV)

CC(C)(C)CC(=O)/N=C\C=O

| conformer | shape | relative energy (eV) |
| --- | --- | --- |
| 1 | C1-C2-C5-C6 175°; C2-C5-C6-O7 75°; C5-C6-N8-C9 -112°; N8-C9-C10-O11 -179° | 0.000 |
| 2 | C1-C2-C5-C6 -59°; C2-C5-C6-O7 85°; C5-C6-N8-C9 126°; N8-C9-C10-O11 178° | 0.035 |
| 3 | C1-C2-C5-C6 59°; C2-C5-C6-O7 9°; C5-C6-N8-C9 101°; N8-C9-C10-O11 -13° | 0.037 |
| 4 | C1-C2-C5-C6 64°; C2-C5-C6-O7 -74°; C5-C6-N8-C9 100°; N8-C9-C10-O11 -15° | 0.041 |

CC(C)(C)CC(=O)/N=C\CF

| conformer | shape | relative energy (eV) |
| --- | --- | --- |
| 1 | C1-C2-C5-C6 59°; C2-C5-C6-O7 8°; C5-C6-N8-C9 125°; N8-C9-C10-F11 -156° | 0.000 |
| 2 | C1-C2-C5-C6 175°; C2-C5-C6-O7 77°; C5-C6-N8-C9 -128°; N8-C9-C10-F11 155° | 0.005 |
| 3 | C1-C2-C5-C6 -177°; C2-C5-C6-O7 -83°; C5-C6-N8-C9 -138°; N8-C9-C10-F11 154° | 0.017 |
| 4 | C1-C2-C5-C6 -175°; C2-C5-C6-O7 -73°; C5-C6-N8-C9 105°; N8-C9-C10-F11 -20° | 0.035 |

CC(C)(C)CC(=O)/N=C/F

| conformer | shape | relative energy (eV) |
| --- | --- | --- |
| 1 | C1-C2-C5-C6 -60°; C2-C5-C6-O7 -5°; C5-C6-N8-C9 -133° | 0.000 |
| 2 | C1-C2-C5-C6 -176°; C2-C5-C6-O7 -80°; C5-C6-N8-C9 132° | 0.004 |
| 3 | C1-C2-C5-C6 54°; C2-C5-C6-O7 76°; C5-C6-N8-C9 132° | 0.019 |